# Computed geometry and vibrations (gas phase, Å, at the energy minimum)

## C=C[C@H](CCl)N/C=C/Oc1ccccc1, C12H14ClNO

Frequencies (harmonic, cm-1): 21, 34, 41, 63, 84, 109, 150, 179, 226, 234, 292, 307, 331, 362, 414, 421, 473, 513, 522, 583, 617, 627, 650, 703, 735, 767, 783, 809, 837, 844, 854, 906, 935, 939, 950, 980, 996, 1016, 1022, 1044, 1066, 1099, 1100, 1136, 1162, 1171, 1189, 1213, 1243, 1276, 1281, 1307, 1316, 1330, 1340, 1354, 1359, 1371, 1457, 1479, 1491, 1512, 1530, 1638, 1650, 1689, 1736, 2969, 3096, 3140, 3161, 3170, 3182, 3190, 3196, 3201, 3205, 3208, 3213, 3237, 3555
Zero-point energy: 619.6 kJ/mol
Entropy at 298.15 K (vibrations below 60 cm^-1 counted as 60): 514.3 J/(mol K)
Rotational constants (GHz): 1.396, 0.201, 0.181

29
C12H14ClNO
H 1.351 3.825 0.268
C 0.609 3.414 0.938
H 0.184 -3.422 -3.239
H 0.384 1.605 -0.208
C 1.149 -1.362 -1.812
C 0.072 2.156 0.667
H 0.216 -0.546 0.566
C -0.855 -0.450 0.458
C -0.883 1.628 1.529
C -1.601 -1.114 -0.428
O -1.474 0.407 1.344
H -2.056 1.915 3.289
C -0.770 3.602 2.894
C 0.196 4.140 2.046
H 1.473 -3.996 -2.155
H -2.666 -0.923 -0.455
C 2.320 -1.060 -1.256
H 2.664 -1.562 -0.361
Cl -0.586 -5.038 -1.720
H 0.616 5.115 2.247
C -1.309 2.350 2.642
H 0.534 -2.727 -0.286
H -1.769 -2.824 -1.455
C 0.443 -3.659 -2.211
H 0.802 -0.844 -2.699
C 0.240 -2.452 -1.309
N -1.145 -2.034 -1.374
H -1.102 4.159 3.759
H 2.963 -0.300 -1.676

## C=C[C@H](CCl)N/C=C\Oc1ccccc1, C12H14ClNO

Frequencies (harmonic, cm-1): 18, 25, 31, 69, 73, 101, 121, 171, 197, 230, 265, 307, 358, 408, 420, 474, 478, 510, 520, 597, 622, 668, 701, 706, 746, 759, 767, 785, 838, 840, 900, 906, 918, 942, 955, 980, 998, 1016, 1024, 1041, 1058, 1085, 1098, 1114, 1170, 1181, 1185, 1194, 1224, 1263, 1281, 1297, 1311, 1325, 1346, 1354, 1368, 1402, 1458, 1477, 1491, 1496, 1531, 1639, 1650, 1693, 1736, 2984, 3094, 3144, 3158, 3166, 3184, 3191, 3201, 3205, 3210, 3214, 3222, 3239, 3546
Zero-point energy: 620.1 kJ/mol
Entropy at 298.15 K (vibrations below 60 cm^-1 counted as 60): 517.7 J/(mol K)
Rotational constants (GHz): 0.985, 0.219, 0.187

29
C12H14ClNO
C -2.823 0.998 1.881
C 0.399 -0.799 -0.973
H -1.221 -1.995 1.820
H 1.456 0.862 -2.853
H 3.511 1.705 -0.766
Cl 1.836 3.274 -1.258
C -3.445 -0.346 3.786
C -1.885 -1.213 2.155
H 3.863 -1.781 -3.727
O -1.308 0.209 0.275
H 0.796 1.081 -0.418
C -3.539 0.838 3.057
H 2.538 -0.651 -4.347
N 1.268 0.279 -0.816
H -2.530 -2.282 3.892
H -4.006 -0.468 4.701
C 2.888 1.879 -1.640
C 2.073 0.642 -1.972
C 3.150 -0.995 -3.524
H 3.500 2.168 -2.488
C -2.000 -0.032 1.432
H 3.630 -0.831 -1.482
H -4.176 1.638 3.404
C -2.618 -1.363 3.331
H 0.758 -1.625 -1.569
H -1.445 -1.745 -0.489
H -2.888 1.906 1.299
C -0.804 -0.881 -0.403
C 3.025 -0.470 -2.307

## C=C[C@H](CCl)N/C=C/c1ccc(Cl)cc1, C12H13Cl2N

Frequencies (harmonic, cm-1): 28, 32, 50, 70, 80, 109, 142, 166, 175, 243, 275, 306, 340, 356, 381, 406, 416, 461, 502, 520, 571, 609, 643, 700, 713, 720, 744, 802, 834, 850, 870, 889, 926, 948, 957, 962, 977, 1017, 1031, 1043, 1078, 1120, 1123, 1153, 1198, 1206, 1235, 1266, 1289, 1301, 1313, 1325, 1337, 1338, 1349, 1369, 1437, 1462, 1477, 1524, 1531, 1610, 1643, 1690, 1703, 3025, 3098, 3137, 3167, 3168, 3172, 3176, 3186, 3188, 3209, 3210, 3234, 3599
Zero-point energy: 583.3 kJ/mol
Entropy at 298.15 K (vibrations below 60 cm^-1 counted as 60): 523.5 J/(mol K)
Rotational constants (GHz): 1.624, 0.140, 0.131

28
C12H13Cl2N
H -0.151 2.023 -2.324
C -1.336 4.403 -0.253
H 1.041 -2.042 3.340
H -0.555 -2.213 2.425
C 0.733 -3.981 -0.574
C -0.264 0.279 -0.195
H 2.278 -2.297 1.246
C -1.158 2.308 0.892
H -0.732 4.413 -2.307
Cl -1.765 6.082 -0.255
C 0.526 -2.562 -0.071
H -1.904 4.116 1.792
H 1.108 0.298 -1.794
C -1.507 3.652 0.901
C -0.637 1.693 -0.252
H -0.556 -2.449 0.059
C 1.195 -2.333 1.259
C -0.838 3.820 -1.411
H 1.849 -1.836 -1.491
C 0.528 -2.188 2.401
C -0.502 2.474 -1.406
H 0.197 -4.138 -1.505
H 0.418 -4.701 0.175
C 0.611 -0.297 -1.039
H -0.697 -0.297 0.611
N 0.941 -1.636 -1.102
H -1.281 1.724 1.795
Cl 2.458 -4.318 -0.918

## C=C[C@H](CCl)N/C=C\c1ccc(Cl)cc1, C12H13Cl2N

Frequencies (harmonic, cm-1): 18, 25, 52, 66, 85, 123, 131, 160, 212, 253, 258, 296, 338, 367, 416, 417, 466, 518, 546, 553, 611, 642, 679, 693, 723, 735, 750, 786, 825, 848, 863, 886, 948, 955, 962, 970, 989, 1012, 1033, 1035, 1072, 1120, 1123, 1135, 1167, 1199, 1224, 1227, 1266, 1296, 1312, 1324, 1335, 1343, 1353, 1426, 1440, 1449, 1481, 1498, 1536, 1608, 1643, 1696, 1697, 3010, 3083, 3148, 3153, 3163, 3164, 3181, 3186, 3190, 3210, 3211, 3250, 3528
Zero-point energy: 584.3 kJ/mol
Entropy at 298.15 K (vibrations below 60 cm^-1 counted as 60): 518.2 J/(mol K)
Rotational constants (GHz): 0.796, 0.215, 0.207

28
C12H13Cl2N
H -0.100 -3.145 1.146
C -1.244 -2.919 -1.748
H -2.299 -3.716 -0.128
H 0.197 2.341 -2.901
C 1.134 -0.897 1.008
C -1.676 -1.882 1.744
H 1.506 -1.648 1.694
C 0.881 1.347 -1.117
C 1.669 0.338 1.048
H -1.114 -1.449 2.567
N 0.150 -1.362 0.148
H 2.430 0.509 1.797
H -0.442 -2.283 -2.096
Cl -2.741 -0.596 1.118
H 1.031 4.877 0.437
C 0.557 3.715 -1.300
H -0.372 -0.623 -0.306
C 1.355 2.773 0.752
Cl 0.088 5.098 -2.232
C -0.731 -2.393 0.656
C -1.493 -3.067 -0.450
H -2.316 -2.679 2.114
C 1.291 1.481 0.215
H -1.835 -3.440 -2.486
H 1.687 2.905 1.773
H 0.891 0.374 -1.589
C 0.989 3.886 0.010
C 0.509 2.454 -1.873

## C=C[C@H](CCl)N/C=C\c1ccc(F)cc1, C12H13ClFN

Frequencies (harmonic, cm-1): 20, 28, 43, 70, 96, 112, 135, 183, 203, 242, 296, 328, 361, 408, 418, 423, 468, 492, 533, 552, 637, 656, 669, 720, 725, 740, 778, 785, 834, 847, 857, 901, 940, 955, 963, 969, 983, 1022, 1033, 1078, 1094, 1113, 1153, 1177, 1182, 1222, 1226, 1264, 1280, 1291, 1311, 1316, 1328, 1349, 1368, 1425, 1434, 1461, 1478, 1500, 1554, 1633, 1656, 1692, 1704, 2984, 3095, 3145, 3159, 3168, 3172, 3180, 3185, 3190, 3214, 3215, 3240, 3581
Zero-point energy: 587.6 kJ/mol
Entropy at 298.15 K (vibrations below 60 cm^-1 counted as 60): 511.5 J/(mol K)
Rotational constants (GHz): 0.921, 0.255, 0.206

28
C12H13ClFN
C 3.395 1.569 -2.091
C -1.806 1.158 2.292
C -2.960 -0.852 1.505
H 1.408 -0.681 -3.606
C 3.016 1.394 -0.774
C 2.036 0.451 -0.484
H 3.490 1.974 0.003
H -4.343 -2.325 2.096
C 2.839 0.832 -3.120
H 0.420 -2.215 -1.796
H -1.346 -1.985 -0.252
H 3.171 0.991 -4.135
N -0.986 -0.031 0.354
H -2.402 1.804 1.652
C 0.386 -1.303 -1.216
C -3.355 -1.906 2.215
Cl -0.238 1.984 2.547
H -2.273 1.058 3.265
C -1.613 -0.206 1.653
H -2.696 -2.377 2.933
C 1.426 -0.300 -1.495
H 1.768 0.282 0.550
H -0.998 -0.814 2.329
H -0.275 0.683 0.359
C 1.856 -0.100 -2.811
F 4.344 2.477 -2.382
H -3.620 -0.395 0.775
C -0.645 -1.168 -0.364

## C=C[C@H](CCl)N/C=C\c1ccc(OC)cc1, C13H16ClNO

Frequencies (harmonic, cm-1): 20, 25, 50, 64, 78, 97, 112, 153, 158, 206, 245, 253, 297, 310, 330, 369, 387, 423, 428, 496, 520, 556, 596, 638, 670, 692, 717, 721, 736, 750, 785, 828, 841, 863, 878, 941, 945, 953, 957, 992, 1020, 1029, 1042, 1083, 1104, 1133, 1139, 1179, 1183, 1198, 1212, 1232, 1244, 1271, 1288, 1306, 1321, 1327, 1336, 1338, 1340, 1436, 1444, 1465, 1476, 1479, 1496, 1506, 1518, 1557, 1617, 1661, 1690, 1701, 3019, 3029, 3086, 3097, 3140, 3156, 3164, 3166, 3168, 3174, 3186, 3188, 3205, 3218, 3235, 3530
Zero-point energy: 695.1 kJ/mol
Entropy at 298.15 K (vibrations below 60 cm^-1 counted as 60): 543.6 J/(mol K)
Rotational constants (GHz): 0.810, 0.208, 0.182

32
C13H16ClNO
H 2.967 -0.671 -1.527
N 0.228 -1.329 -1.587
H 1.951 -1.259 -4.485
C 2.664 -1.653 -1.872
C 3.474 -2.699 -1.722
C 0.040 -2.097 -0.443
H -2.605 3.364 4.112
H -0.403 -0.567 3.140
H -1.662 0.218 -0.872
H 3.181 -3.688 -2.052
C -0.817 0.100 2.395
H -1.098 1.678 3.811
H -0.545 -2.445 1.507
C -2.015 3.972 3.423
C -1.742 2.247 1.831
C -1.493 0.542 0.145
H 0.196 -1.077 -4.211
H 4.447 -2.598 -1.265
H -0.970 3.964 3.739
H 1.107 -2.789 -2.755
C 1.295 -1.745 -2.486
Cl 1.405 0.800 -3.502
H 0.251 -0.333 -1.407
H 0.338 -3.132 -0.556
C 1.184 -0.956 -3.779
H -2.328 2.493 -0.207
C -1.890 1.816 0.513
C -1.211 1.378 2.781
C -0.483 -1.696 0.729
H -2.387 4.991 3.432
C -0.929 -0.345 1.077
O -2.151 3.518 2.092